Deprotonation enthalpies of CC(C)C1CNCCO1 (calculated, gas phase, 298.15 K, ±2 kJ/mol)

ion formed	atom	deprotonation enthalpy (kJ/mol)
CC(C)C1C[N-]CCO1	N	1617.5